## Reaction thermochemistry, calculated (gas phase, 298.15 K, from a machine-learned potential, ±0.03 eV)

reaction                                                                                                  ΔH (eV)  ΔG (eV)
C=CCNC(=O)C(N)C=O + OO (hydrogen peroxide) -> C=CCNC(=O)C(N)C(=O)O + O (water)                            -3.889   -3.797
C=CCNC(=O)C(N)C=O + O (water) -> C=CCNC(=O)C(N)C(O)O                                                      -0.353   0.139
C=CCNC(=O)C(N)C=O + C (methane) -> C=CCNC(C)=O + NCC=O                                                    0.342    0.171
C=CCNC(=O)C(N)C=O + Br (hydrogen bromide) -> CC(Br)CNC(=O)C(N)C=O                                         -0.918   -0.439
C=CCNC(=O)C(N)C=O + C#N (hydrogen cyanide) -> C=CCNC(=O)C(N)C(O)C#N                                       -0.687   -0.186
C=CCNC(=O)C(N)C=O + [H][H] (hydrogen) -> C=CCNC(=O)C(N)CO                                                 -0.811   -0.425
C=CCNC(=O)C(N)C=O + Cl (hydrogen chloride) -> CC(Cl)CNC(=O)C(N)C=O                                        -0.827   -0.352
C=CCNC(=O)C(N)C=O + CO (methanol) -> C=CCNC(=O)C(N)C(O)OC                                                 -0.536   0.022
CC(C)(C)c1ccc(Br)[nH]1 + O[N+](=O)[O-] (nitric acid) -> CC(C)(C)c1[nH]c(Br)cc1[N+](=O)[O-] + O (water)    -1.235   -1.138
CC(C)(C)c1ccc(Br)[nH]1 + ClCl (chlorine) -> CC(C)(CCl)c1ccc(Br)[nH]1 + Cl (hydrogen chloride)             -1.262   -1.222
CC(C)(C)c1ccc(Br)[nH]1 + C (methane) -> CC(C)C (isobutane) + Cc1ccc(Br)[nH]1                              0.192    0.092
CC(C)(C)c1ccc(Br)[nH]1 + O[N+](=O)[O-] (nitric acid) -> CC(C)(C)c1cc([N+](=O)[O-])c(Br)[nH]1 + O (water)  -1.240   -1.172
CC(C)(C)c1ccc(Br)[nH]1 + Cl (hydrogen chloride) -> CC(C)(C)c1ccc(Cl)[nH]1 + Br (hydrogen bromide)         0.054    0.053
CC(C)(C)c1ccc(Br)[nH]1 + ClCl (chlorine) -> CC(C)(C)c1cc(Cl)c(Br)[nH]1 + Cl (hydrogen chloride)           -1.167   -1.145
CC(C)(C)c1ccc(Br)[nH]1 + ClCl (chlorine) -> CC(C)(C)c1[nH]c(Br)cc1Cl + Cl (hydrogen chloride)             -1.155   -1.121
OCCCCCO -> C=CCCCO + O (water)                                                                            0.361    -0.143
OCCCCCO + ClCl (chlorine) -> OCCC(Cl)CCO + Cl (hydrogen chloride)                                         -1.391   -1.360
OCCCCCO -> O=CCCCCO + [H][H] (hydrogen)                                                                   0.726    0.313
OCCCCCO + C (methane) -> CCCCCO + CO (methanol)                                                           0.276    0.135
OCCCCCO + C (methane) -> CCCCO (1-butanol) + CCO (ethanol)                                                0.140    -0.002
OCCCCCO + ClCl (chlorine) -> OCCCC(Cl)CO + Cl (hydrogen chloride)                                         -1.429   -1.427
CON1CCC(OC(C)=O)C1 + O (water) -> CC(=O)O (acetic acid) + CON1CCC(O)C1                                    0.118    0.067
CON1CCC(OC(C)=O)C1 + ClCl (chlorine) -> CON1CCC(OC(=O)CCl)C1 + Cl (hydrogen chloride)                     -0.999   -0.954
CON1CCC(OC(C)=O)C1 + C (methane) -> CC (ethane) + CON1CCC(OC=O)C1                                         0.430    0.422
CON1CCC(OC(C)=O)C1 + ClCl (chlorine) -> CON1CCC(Cl)(OC(C)=O)C1 + Cl (hydrogen chloride)                   -1.228   -1.175